Heats of reaction (computed, gas phase, 298.15 K, ±3 kJ/mol):

reaction                                                                       type                                                                reaction enthalpy (kJ/mol)  ΔG (kJ/mol)
CSc1c(N)cccc1Cl + Cl = CSc1ccccc1N + ClCl                                      reverse of the chlorination of the aromatic ring                    117                         116
Nc1ccccc1SCCl + Cl = CSc1ccccc1N + ClCl                                        reverse of the chlorination of a saturated carbon                   114                         111
CS(=O)c1ccccc1N + O = CSc1ccccc1N + OO                                         reverse of the oxidation of the sulfur atom with hydrogen peroxide  219                         211
CSc1cccc([N+](=O)[O-])c1N + O = CSc1ccccc1N + O[N+](=O)[O-]                    reverse of the nitration of the aromatic ring with nitric acid      133                         126
CSc1cccc([N+](=O)[O-])c1N(C)C + O = CSc1ccccc1N(C)C + O[N+](=O)[O-]            reverse of the nitration of the aromatic ring with nitric acid      101                         97
CN(C)c1ccccc1S(C)=O + O = CSc1ccccc1N(C)C + OO                                 reverse of the oxidation of the sulfur atom with hydrogen peroxide  216                         210
CN(C)c1ccccc1SCCl + Cl = CSc1ccccc1N(C)C + ClCl                                reverse of the chlorination of a saturated carbon                   113                         110
CSc1ccc(Cl)cc1N(C)C + Cl = CSc1ccccc1N(C)C + ClCl                              reverse of the chlorination of the aromatic ring                    121                         120
CSc1ccccc1NC(=O)CCl + Cl = CSc1ccccc1NC(C)=O + ClCl                            reverse of the chlorination of a saturated carbon                   112                         107
CC(=O)Nc1ccccc1S(C)=O + O = CSc1ccccc1NC(C)=O + OO                             reverse of the oxidation of the sulfur atom with hydrogen peroxide  221                         212
CSc1cc(Cl)ccc1NC(C)=O + Cl = CSc1ccccc1NC(C)=O + ClCl                          reverse of the chlorination of the aromatic ring                    121                         119
CSc1cccc(Cl)c1NC(C)=O + Cl = CSc1ccccc1NC(C)=O + ClCl                          reverse of the chlorination of the aromatic ring                    104                         101
CSc1cccc(Cl)c1S + Cl = CSc1ccccc1S + ClCl                                      reverse of the chlorination of the aromatic ring                    120                         117
CSc1cc(Cl)ccc1S + Cl = CSc1ccccc1S + ClCl                                      reverse of the chlorination of the aromatic ring                    120                         119
CSc1c(S)cccc1[N+](=O)[O-] + O = CSc1ccccc1S + O[N+](=O)[O-]                    reverse of the nitration of the aromatic ring with nitric acid      106                         100
CSc1cccc([N+](=O)[O-])c1S + O = CSc1ccccc1S + O[N+](=O)[O-]                    reverse of the nitration of the aromatic ring with nitric acid      112                         104
CSc1ccc([N+](=O)[O-])cc1S(C)(=O)=O + O = CSc1ccccc1S(C)(=O)=O + O[N+](=O)[O-]  reverse of the nitration of the aromatic ring with nitric acid      121                         115
CS(=O)c1ccccc1S(C)(=O)=O + O = CSc1ccccc1S(C)(=O)=O + OO                       reverse of the oxidation of the sulfur atom with hydrogen peroxide  218                         212
CS(=O)(=O)c1ccccc1SCCl + Cl = CSc1ccccc1S(C)(=O)=O + ClCl                      reverse of the chlorination of a saturated carbon                   114                         112
CSc1c(Cl)cccc1S(C)(=O)=O + Cl = CSc1ccccc1S(C)(=O)=O + ClCl                    reverse of the chlorination of the aromatic ring                    112                         110
Cc1ccccc1-c1cccc(Cl)c1 + Cl = Cc1ccccc1-c1ccccc1 + ClCl                        reverse of the chlorination of the aromatic ring                    126                         122
Cc1c(Cl)cccc1-c1ccccc1 + Cl = Cc1ccccc1-c1ccccc1 + ClCl                        reverse of the chlorination of the aromatic ring                    126                         122
Cc1ccccc1-c1cccc([N+](=O)[O-])c1 + O = Cc1ccccc1-c1ccccc1 + O[N+](=O)[O-]      reverse of the nitration of the aromatic ring with nitric acid      131                         122
ClCc1ccccc1-c1ccccc1 + Cl = Cc1ccccc1-c1ccccc1 + ClCl                          reverse of the chlorination of a saturated carbon                   119                         114
Cc1cccc(Cl)c1Br + Cl = Cc1ccccc1Br + ClCl                                      reverse of the chlorination of the aromatic ring                    114                         111
Cc1c(Br)cccc1[N+](=O)[O-] + O = Cc1ccccc1Br + O[N+](=O)[O-]                    reverse of the nitration of the aromatic ring with nitric acid      108                         103
Cc1cc([N+](=O)[O-])ccc1Br + O = Cc1ccccc1Br + O[N+](=O)[O-]                    reverse of the nitration of the aromatic ring with nitric acid      125                         120
Cc1ccc(Cl)cc1Br + Cl = Cc1ccccc1Br + ClCl                                      reverse of the chlorination of the aromatic ring                    120                         119
N#Cc1ccccc1CCl + Cl = Cc1ccccc1C#N + ClCl                                      reverse of the chlorination of a saturated carbon                   106                         103
C#N + Cc1ccccc1C = Cc1ccccc1C#N + C                                            reverse of the exchange of groups with methane                      -42                         -42
Cc1cc(Cl)ccc1C#N + Cl = Cc1ccccc1C#N + ClCl                                    reverse of the chlorination of the aromatic ring                    121                         119
Cc1ccccc1C(N)=O = Cc1ccccc1C#N + O                                             reverse of the addition of water to the C≡N bond                    63                          14